Computed conformers (isolated molecules, atoms numbered as in the SMILES, hydrogens last, from a machine-learned potential, ±0.4 kJ/mol)

CCO[C@H]1CN[C@@H](C[C@H]2CN[C@]3(/C=N/O)C[C@@H](S)S[C@H]23)C1

conformer: shape, energy above the lowest (kJ/mol)
- 1: C1-C2-O3-C4 178°; C2-O3-C4-C5 171°; N6-C7-C8-C9 59°; C7-C8-C9-C10 151°; N11-C12-C13-N14 1°; hydrogen bond N11-H···N14 2.16 Å, 0.00
- 2: C1-C2-O3-C4 -179°; C2-O3-C4-C5 171°; N6-C7-C8-C9 -66°; C7-C8-C9-C10 72°; N11-C12-C13-N14 119°, 4.65
- 3: C1-C2-O3-C4 -95°; C2-O3-C4-C5 71°; N6-C7-C8-C9 57°; C7-C8-C9-C10 169°; N11-C12-C13-N14 -1°; hydrogen bond N11-H···N14 2.17 Å, 6.79
- 4: C1-C2-O3-C4 -77°; C2-O3-C4-C5 175°; N6-C7-C8-C9 -66°; C7-C8-C9-C10 173°; N11-C12-C13-N14 12°; hydrogen bond N11-H···N14 2.17 Å, 7.58
- 5: C1-C2-O3-C4 -179°; C2-O3-C4-C5 172°; N6-C7-C8-C9 -65°; C7-C8-C9-C10 171°; N11-C12-C13-N14 -140°, 8.24

CCO[C@H]1CN[C@@H](C[C@H]2CN[C@]3(/C=N/O)C[C@@H](S)S[C@@H]23)C1

- 1: C1-C2-O3-C4 180°; C2-O3-C4-C5 171°; N6-C7-C8-C9 -62°; C7-C8-C9-C10 83°; N11-C12-C13-N14 -18°, 0.00
- 2: C1-C2-O3-C4 179°; C2-O3-C4-C5 171°; N6-C7-C8-C9 -65°; C7-C8-C9-C10 80°; N11-C12-C13-N14 -17°, 0.48
- 3: C1-C2-O3-C4 176°; C2-O3-C4-C5 169°; N6-C7-C8-C9 -174°; C7-C8-C9-C10 124°; N11-C12-C13-N14 -10°, 1.56
- 4: C1-C2-O3-C4 83°; C2-O3-C4-C5 82°; N6-C7-C8-C9 -64°; C7-C8-C9-C10 166°; N11-C12-C13-N14 -19°, 3.27
- 5: C1-C2-O3-C4 70°; C2-O3-C4-C5 152°; N6-C7-C8-C9 -66°; C7-C8-C9-C10 78°; N11-C12-C13-N14 -19°, 8.86

CCO[C@H]1CN[C@@H](C[C@H]2CN[C@]3(/C=N\O)C[C@@H](S)S[C@@H]23)C1

- 1: C1-C2-O3-C4 -179°; C2-O3-C4-C5 170°; N6-C7-C8-C9 -171°; C7-C8-C9-C10 72°; N11-C12-C13-N14 -58°; hydrogen bond N11-H···O15 2.17 Å, 0.00
- 2: C1-C2-O3-C4 82°; C2-O3-C4-C5 82°; N6-C7-C8-C9 -61°; C7-C8-C9-C10 82°; N11-C12-C13-N14 -58°; hydrogen bond N11-H···O15 2.18 Å, 4.37
- 3: C1-C2-O3-C4 -180°; C2-O3-C4-C5 171°; N6-C7-C8-C9 -66°; C7-C8-C9-C10 166°; N11-C12-C13-N14 -36°; hydrogen bond O15-H···N11 1.77 Å, 5.23
- 4: C1-C2-O3-C4 -69°; C2-O3-C4-C5 100°; N6-C7-C8-C9 -60°; C7-C8-C9-C10 83°; N11-C12-C13-N14 -58°; hydrogen bond N11-H···O15 2.19 Å, 8.15
- 5: C1-C2-O3-C4 -175°; C2-O3-C4-C5 -51°; N6-C7-C8-C9 -65°; C7-C8-C9-C10 169°; N11-C12-C13-N14 -57°; hydrogen bond N11-H···O15 2.16 Å, 11.33